# Electron affinities of radicals (computed, gas phase, 298.15 K, ±3 kJ/mol)

{"radical": "[CH2]C(=O)C1(C(O)c2nnc(C#N)[nH]2)CCCO1", "anion": "[CH2-]C(=O)C1(C(O)c2nnc(C#N)[nH]2)CCCO1", "electron_affinity_kj_per_mol": 299}
{"radical": "CC(=O)C1(C([O])c2nnc(C#N)[nH]2)CCCO1", "anion": "CC(=O)C1(C([O-])c2nnc(C#N)[nH]2)CCCO1", "electron_affinity_kj_per_mol": 346}
{"radical": "CC(=O)C1(C(O)C2=NN=C(C#N)[N]2)CCCO1", "anion": "CC(=O)C1(C(O)c2nnc(C#N)[n-]2)CCCO1", "electron_affinity_kj_per_mol": 435}